# Reaction energies, calculated (gas phase, 298.15 K, ±0.017 to 0.04 eV)

reaction: type | heat of reaction (eV) | ΔG (eV)
- CC(Cl)C1CCCCN1 = C=CC1CCCCN1 + Cl (hydrogen chloride): reverse of the addition of hydrogen chloride to the C=C bond | 0.797 | 0.320
- CC(Br)C1CCCCN1 = C=CC1CCCCN1 + Br (hydrogen bromide): reverse of the addition of hydrogen bromide to the C=C bond | 0.878 | 0.399
- C=CC1CC(Cl)CCN1 + Cl (hydrogen chloride) = C=CC1CCCCN1 + ClCl (chlorine): reverse of the chlorination of a saturated carbon | 1.370 | 1.338
- CC(O)C1CCCCN1 = C=CC1CCCCN1 + O (water): reverse of the addition of water to the C=C bond | 0.549 | 0.039
- COC(=O)COC(=O)C(O)Cl + O (water) = O=C(O)COC(=O)C(O)Cl + CO (methanol): reverse of the esterification with methanol | 0.235 | 0.177
- CC(=O)OCC(=O)O + OCCl = O=C(O)COC(=O)C(O)Cl + C (methane): reverse of the exchange of groups with methane | -0.083 | 0.047
- CC(=O)O (acetic acid) + COC(=O)C(O)Cl = O=C(O)COC(=O)C(O)Cl + C (methane): reverse of the exchange of groups with methane | -0.021 | 0.107
- O=C(O)COC(=O)C(O)(Cl)Cl + Cl (hydrogen chloride) = O=C(O)COC(=O)C(O)Cl + ClCl (chlorine): reverse of the chlorination of a saturated carbon | 1.038 | 0.997
- COC1(O)CCC(F)CC1S = O=C1CCC(F)CC1S + CO (methanol): reverse of the addition of methanol to the carbonyl group | 0.636 | 0.028
- O=C1CCC(F)CC1(S)Cl + Cl (hydrogen chloride) = O=C1CCC(F)CC1S + ClCl (chlorine): reverse of the chlorination of a saturated carbon | 1.158 | 1.120
- OC1CCC(F)CC1S = O=C1CCC(F)CC1S + [H][H] (hydrogen): reverse of the hydrogenation of the C=O bond | 0.798 | 0.393
- CN=C1CCC(F)CC1S + O (water) = O=C1CCC(F)CC1S + CN (methylamine): reverse of the imine formation with methylamine | 0.038 | -0.016
- CC(N)=O (acetamide) + COC(=O)OCc1ccc(C)cc1 = Cc1ccc(COC(=O)OCC(N)=O)cc1 + C (methane): reverse of the exchange of groups with methane | -0.172 | -0.011
- Cc1ccc(COC(=O)OCC(=O)O)cc1 + N (ammonia) = Cc1ccc(COC(=O)OCC(N)=O)cc1 + O (water): reverse of the hydrolysis of the C(=O)-N bond | -0.130 | -0.154
- Cc1ccc(COC(=O)OCC(N)=O)cc1[N+](=O)[O-] + O (water) = Cc1ccc(COC(=O)OCC(N)=O)cc1 + O[N+](=O)[O-] (nitric acid): reverse of the nitration of the aromatic ring with nitric acid | 1.220 | 1.091
- NC(=O)COC(=O)OCc1ccc(CCl)cc1 + Cl (hydrogen chloride) = Cc1ccc(COC(=O)OCC(N)=O)cc1 + ClCl (chlorine): reverse of the chlorination of a saturated carbon | 1.168 | 1.099
- CCC(N)Br + Br (hydrogen bromide) = CCC(Br)Br + N (ammonia): reverse of the exchange of bromine for amino | 0.184 | 0.158
- CC=CBr + Br (hydrogen bromide) = CCC(Br)Br: reverse of the loss of hydrogen bromide | -0.618 | -0.141
- CCC(Cl)(Br)Br + Cl (hydrogen chloride) = CCC(Br)Br + ClCl (chlorine): reverse of the chlorination of a saturated carbon | 1.029 | 0.991
- BrCBr + CCC (propane) = CCC(Br)Br + C (methane): reverse of the exchange of groups with methane | -0.306 | -0.247